Conformers, computed (isolated molecules, atoms numbered as in the SMILES, hydrogens last, ±0.1 kcal/mol):

**C[C@H](c1ccccc1)[C@H]1CN[C@@H]2CCC[C@@]21NN**

| conformer | shape | energy above the lowest (kcal/mol) |
| --- | --- | --- |
| 1 | C1-C2-C3-C4 120°; C1-C2-C9-C10 175°; C15-C16-N17-N18 170°; C16-N17-N18-H40 154° | 0.00 |
| 2 | C1-C2-C3-C4 118°; C1-C2-C9-C10 175°; C15-C16-N17-N18 58°; C16-N17-N18-H40 153° | 0.38 |
| 3 | C1-C2-C3-C4 -61°; C1-C2-C9-C10 175°; C15-C16-N17-N18 165°; C16-N17-N18-H40 -31° | 0.72 |
| 4 | C1-C2-C3-C4 120°; C1-C2-C9-C10 -180°; C15-C16-N17-N18 49°; C16-N17-N18-H40 -32° | 2.15 |

**CC(=O)N[C@H](O)Cc1cn(C#N)nn1**

| conformer | shape | energy above the lowest (kcal/mol) |
| --- | --- | --- |
| 1 | C1-C2-N4-C5 -176°; C2-N4-C5-O6 -60°; N4-C5-O6-H20 59°; N4-C5-C7-C8 -59°; C5-C7-C8-C9 -105°; hydrogen bond N4-H···N14 2.27 Å; hydrogen bond O6-H···O3 2.06 Å | 0.00 |
| 2 | C1-C2-N4-C5 178°; C2-N4-C5-O6 -59°; N4-C5-O6-H20 62°; N4-C5-C7-C8 -176°; C5-C7-C8-C9 -45°; hydrogen bond O6-H···O3 2.11 Å | 0.74 |
| 3 | C1-C2-N4-C5 172°; C2-N4-C5-O6 174°; N4-C5-O6-H20 -80°; N4-C5-C7-C8 50°; C5-C7-C8-C9 -118°; hydrogen bond O6-H···N14 2.13 Å | 1.49 |
| 4 | C1-C2-N4-C5 173°; C2-N4-C5-O6 -162°; N4-C5-O6-H20 -169°; N4-C5-C7-C8 -174°; C5-C7-C8-C9 129°; hydrogen bond O6-H···N14 2.07 Å | 2.35 |